Calculated bond dissociation enthalpy by substituent (isolated molecules, 298.15 K, from a machine-learned potential, ±1.8 kJ/mol)

substituent: molecule | product | bond dissociation enthalpy (kJ/mol)
bromo: SCCBr | S[CH]CBr + [H] | 384
tert-butyl: CC(C)(C)CCS | CC(C)(C)C[CH]S + [H] | 389
amino: NCCS | NC[CH]S + [H] | 389
vinyl: C=CCCS | C=CC[CH]S + [H] | 391
methoxy: COCCS | COC[CH]S + [H] | 392
H: CCS | C[CH]S + [H] | 392
4-(trifluoromethyl)phenyl: FC(F)(F)c1ccc(CCS)cc1 | FC(F)(F)c1ccc(C[CH]S)cc1 + [H] | 393
methyl: CCCS | CC[CH]S + [H] | 393
benzyl: SCCCc1ccccc1 | S[CH]CCc1ccccc1 + [H] | 394
2-oxopropyl: CC(=O)CCCS | CC(=O)CC[CH]S + [H] | 395
cyano: N#CCCS | N#CC[CH]S + [H] | 396
chloromethyl: SCCCCl | S[CH]CCCl + [H] | 397

acetamido: CC(=O)NCCCCCOC(C)=O | CC(=O)NCC[CH]CCOC(C)=O + [H] | 405
carbamoyl: CC(=O)OCCCCCC(N)=O | CC(=O)OCC[CH]CCC(N)=O + [H] | 407
acetyl: CC(=O)CCCCCOC(C)=O | CC(=O)CC[CH]CCOC(C)=O + [H] | 408
acetoxy: CC(=O)OCCCCCOC(C)=O | CC(=O)OCC[CH]CCOC(C)=O + [H] | 409
methylsulfonyl: CC(=O)OCCCCCS(C)(=O)=O | CC(=O)OCC[CH]CCS(C)(=O)=O + [H] | 410
hydroxy: CC(=O)OCCCCCO | CC(=O)OCC[CH]CCO + [H] | 411
dimethylamino: CC(=O)OCCCCCN(C)C | CC(=O)OCC[CH]CCN(C)C + [H] | 411
hydroxymethyl: CC(=O)OCCCCCCO | CC(=O)OCC[CH]CCCO + [H] | 412
trifluoromethyl: CC(=O)OCCCCCC(F)(F)F | CC(=O)OCC[CH]CCC(F)(F)F + [H] | 412
chloro: CC(=O)OCCCCCCl | CC(=O)OCC[CH]CCCl + [H] | 413
aminomethyl: CC(=O)OCCCCCCN | CC(=O)OCC[CH]CCCN + [H] | 413
methylthio: CSCCCCCOC(C)=O | CSCC[CH]CCOC(C)=O + [H] | 413
ethyl: CCCCCCCOC(C)=O | CCCC[CH]CCOC(C)=O + [H] | 414
vinyl: C=CCCCCCOC(C)=O | C=CCC[CH]CCOC(C)=O + [H] | 414
tert-butyl: CC(=O)OCCCCCC(C)(C)C | CC(=O)OCC[CH]CCC(C)(C)C + [H] | 414
bromo: CC(=O)OCCCCCBr | CC(=O)OCC[CH]CCBr + [H] | 415
cyclopropyl: CC(=O)OCCCCCC1CC1 | CC(=O)OCC[CH]CCC1CC1 + [H] | 415
H: CCCCCOC(C)=O | CC[CH]CCOC(C)=O + [H] | 415
methyl: CCCCCCOC(C)=O | CCC[CH]CCOC(C)=O + [H] | 416
formyl: CC(=O)OCCCCCC=O | CC(=O)OCC[CH]CCC=O + [H] | 416